Conformers, calculated (gas phase, atoms numbered as in the SMILES, hydrogens last, machine-learned potential, ±0.1 kcal/mol)

CC/C=C(\O)C[SiH3]

conformer: shape, energy above the lowest (kcal/mol)
1: C1-C2-C3-C4 106°; C3-C4-O5-H14 0°; C3-C4-C6-Si7 109°, 0.00
2: C1-C2-C3-C4 109°; C3-C4-O5-H14 -1°; C3-C4-C6-Si7 -110°, 0.02
3: C1-C2-C3-C4 -112°; C3-C4-O5-H14 178°; C3-C4-C6-Si7 -110°, 1.18
4: C1-C2-C3-C4 -120°; C3-C4-O5-H14 -175°; C3-C4-C6-Si7 111°, 1.21
5: C1-C2-C3-C4 115°; C3-C4-O5-H14 179°; C3-C4-C6-Si7 1°, 1.46

CC/C=C(/O)Cc1ccc(OC)cc1

1: C1-C2-C3-C4 -109°; C3-C4-O5-H21 -4°; C3-C4-C6-C7 100°; C4-C6-C7-C8 81°; C9-C10-O11-C12 0°, 0.00
2: C1-C2-C3-C4 111°; C3-C4-O5-H21 157°; C3-C4-C6-C7 -126°; C4-C6-C7-C8 60°; C9-C10-O11-C12 180°, 0.13
3: C1-C2-C3-C4 -103°; C3-C4-O5-H21 -2°; C3-C4-C6-C7 87°; C4-C6-C7-C8 -115°; C9-C10-O11-C12 -180°, 0.13
4: C1-C2-C3-C4 110°; C3-C4-O5-H21 -157°; C3-C4-C6-C7 128°; C4-C6-C7-C8 116°; C9-C10-O11-C12 1°, 0.20
5: C1-C2-C3-C4 -114°; C3-C4-O5-H21 -157°; C3-C4-C6-C7 127°; C4-C6-C7-C8 119°; C9-C10-O11-C12 -180°, 0.27

CCC/C(O)=C\C(C)=O

1: C1-C2-C3-C4 179°; C2-C3-C4-O5 -91°; C3-C4-O5-H17 177°; C4-C6-C7-C8 173°, 0.00
2: C1-C2-C3-C4 -179°; C2-C3-C4-O5 93°; C3-C4-O5-H17 -177°; C4-C6-C7-C8 -175°, 0.00
3: C1-C2-C3-C4 65°; C2-C3-C4-O5 72°; C3-C4-O5-H17 -178°; C4-C6-C7-C8 -173°, 0.41

CCC/C(O)=C/C(F)(F)F

1: C1-C2-C3-C4 63°; C2-C3-C4-O5 62°; C3-C4-O5-H18 -180°; C4-C6-C7-F8 -117°, 0.00
2: C1-C2-C3-C4 -179°; C2-C3-C4-O5 66°; C3-C4-O5-H18 -179°; C4-C6-C7-F8 2°, 0.14
3: C1-C2-C3-C4 180°; C2-C3-C4-O5 -180°; C3-C4-O5-H18 -180°; C4-C6-C7-F8 120°, 0.37
4: C1-C2-C3-C4 -71°; C2-C3-C4-O5 167°; C3-C4-O5-H18 179°; C4-C6-C7-F8 -4°, 1.18
5: C1-C2-C3-C4 -63°; C2-C3-C4-O5 87°; C3-C4-O5-H18 -178°; C4-C6-C7-F8 -2°, 1.25

CCC/C(O)=C/S

1: C1-C2-C3-C4 61°; C2-C3-C4-O5 60°; C3-C4-O5-H15 -179°; C4-C6-S7-H17 98°, 0.00
2: C1-C2-C3-C4 -64°; C2-C3-C4-O5 -60°; C3-C4-O5-H15 -180°; C4-C6-S7-H17 98°, 0.01
3: C1-C2-C3-C4 -178°; C2-C3-C4-O5 63°; C3-C4-O5-H15 -180°; C4-C6-S7-H17 -98°, 0.22
4: C1-C2-C3-C4 -67°; C2-C3-C4-O5 77°; C3-C4-O5-H15 -179°; C4-C6-S7-H17 100°, 1.34
5: C1-C2-C3-C4 -61°; C2-C3-C4-O5 87°; C3-C4-O5-H15 -179°; C4-C6-S7-H17 -96°, 1.40

CCC/C(O)=C\[SiH3]

1: C1-C2-C3-C4 64°; C2-C3-C4-O5 64°; C3-C4-O5-H15 -179°, 0.00
2: C1-C2-C3-C4 -177°; C2-C3-C4-O5 73°; C3-C4-O5-H15 -177°, 0.10
3: C1-C2-C3-C4 -62°; C2-C3-C4-O5 88°; C3-C4-O5-H15 -179°, 1.01
4: C1-C2-C3-C4 62°; C2-C3-C4-O5 62°; C3-C4-O5-H15 1°, 1.87
5: C1-C2-C3-C4 -177°; C2-C3-C4-O5 72°; C3-C4-O5-H15 3°, 2.12